Conformers (computed, isolated molecules, atoms numbered as in the SMILES, hydrogens last, ±0.4 kJ/mol)

**COC(=O)[C@@H]1C[C@@H](C(C)(C)C)C(=O)O1**

conformer: shape | ΔE (kJ/mol)
1: C1-O2-C3-O4 -1°; O2-C3-C5-C6 -94°; C6-C7-C8-C9 69° | 0.00
2: C1-O2-C3-O4 -1°; O2-C3-C5-C6 94°; C6-C7-C8-C9 -170° | 1.21
3: C1-O2-C3-O4 2°; O2-C3-C5-C6 -157°; C6-C7-C8-C9 69° | 3.47
4: C1-O2-C3-O4 -1°; O2-C3-C5-C6 85°; C6-C7-C8-C9 -63° | 7.32

**COC(=O)[C@@H]1C[C@H](C(C)(C)C)C(=O)O1**

1: C1-O2-C3-O4 -1°; O2-C3-C5-C6 84°; C6-C7-C8-C9 -69° | 0.00
2: C1-O2-C3-O4 -1°; O2-C3-C5-C6 -92°; C6-C7-C8-C9 170° | 0.75